**Calculated enthalpies of homolysis of OCc1cccnc1F (isolated molecules, 298.15 K, ±2 kJ/mol)**

bond: radicals formed | enthalpy of homolysis (kJ/mol)
- C-O: hydroxyl radical, [OH] + [CH2]c1cccnc1F | 340.4
- C-H: O[CH]c1cccnc1F + hydrogen atom, [H] | 345.4
- C-C: [CH2]O + Fc1[c]cccn1 | 425.2
- O-H: [O]Cc1cccnc1F + hydrogen atom, [H] | 439.6
- C-H: OCc1cc[c]nc1F + hydrogen atom, [H] | 457.1
- C-H: OCc1[c]ccnc1F + hydrogen atom, [H] | 477.5
- C-H: OCc1c[c]cnc1F + hydrogen atom, [H] | 478.9
- C-F: OCc1[c]nccc1 + fluorine atom, [F] | 528.3